Conformers of c1cnc2c(c1)CNCC2, computed (isolated molecules, atoms numbered as in the SMILES, hydrogens last, from a machine-learned potential, ±0.4 kJ/mol)

| conformer | shape | relative energy (kJ/mol) |
| --- | --- | --- |
| 1 | differs in other angles | 0.0 |
| 2 | differs in other angles | 0.2 |
| 3 | differs in other angles | 13.2 |